Bond lengths and angles (computed, gas phase, atoms numbered as in the SMILES, hydrogens last):

CNS(=O)(=O)[C@@H]1CC[C@H](CO)C1:

bond: length (Å)
C1-N2: 1.459
N2-S3: 1.625
S3=O4: 1.428
S3=O5: 1.436
S3-C6: 1.802
C6-C7: 1.534
C7-C8: 1.532
C8-C9: 1.546
C9-C10: 1.525
C10-O11: 1.419
C9-C12: 1.545
C12-C6: 1.534

angle: value (degrees)
C1-N2-S3: 118.9
N2-S3-O4: 107.9
N2-S3-O5: 105.6
N2-S3-C6: 108.1
O4-S3-O5: 120.0
O4-S3-C6: 106.2
O5-S3-C6: 108.6
S3-C6-C7: 109.8
S3-C6-C12: 115.8
C7-C6-C12: 103.5
C6-C7-C8: 104.5
C7-C8-C9: 106.0
C8-C9-C10: 113.9
C8-C9-C12: 105.7

CNS(=O)(=O)CC(C)(C)[C@@H]1S[C@@H](CN)[C@@H](C)[C@H]1C:

bond: length (Å)
C1-N2: 1.461
N2-S3: 1.641
S3=O4: 1.432
S3=O5: 1.431
S3-C6: 1.778
C6-C7: 1.540
C7-C8: 1.532
C7-C9: 1.532
C7-C10: 1.550
C10-S11: 1.831
S11-C12: 1.821
C12-C13: 1.516
C13-N14: 1.462
C12-C15: 1.529
C15-C16: 1.525
C15-C17: 1.544
C17-C18: 1.525
C17-C10: 1.553

angle: value (degrees)
C1-N2-S3: 118.2
N2-S3-O4: 105.3
N2-S3-O5: 110.2
N2-S3-C6: 103.2
O4-S3-O5: 120.4
O4-S3-C6: 111.1
O5-S3-C6: 105.4
S3-C6-C7: 120.6
C6-C7-C8: 109.9
C6-C7-C9: 104.7
C6-C7-C10: 111.4
C8-C7-C9: 108.4
C8-C7-C10: 110.3
C9-C7-C10: 111.9

CNS(=O)(=O)CC(C)(C)[C@@H]1S[C@@H](CN)[C@H](C)[C@@H]1C:

bond: length (Å)
C1-N2: 1.463
N2-S3: 1.647
S3=O4: 1.431
S3=O5: 1.431
S3-C6: 1.775
C6-C7: 1.542
C7-C8: 1.533
C7-C9: 1.532
C7-C10: 1.546
C10-S11: 1.835
S11-C12: 1.832
C12-C13: 1.525
C13-N14: 1.458
C12-C15: 1.533
C15-C16: 1.522
C15-C17: 1.536
C17-C18: 1.525
C17-C10: 1.538

angle: value (degrees)
C1-N2-S3: 117.4
N2-S3-O4: 105.8
N2-S3-O5: 109.4
N2-S3-C6: 103.0
O4-S3-O5: 120.4
O4-S3-C6: 111.2
O5-S3-C6: 105.7
S3-C6-C7: 118.7
C6-C7-C8: 108.0
C6-C7-C9: 114.4
C6-C7-C10: 110.7
C8-C7-C9: 108.2
C8-C7-C10: 107.8
C9-C7-C10: 107.5

CNS(=O)(=O)CC(C)(C)[C@@H]1S[C@H](CN)[C@@H](C)[C@@H]1C:

bond: length (Å)
C1-N2: 1.461
N2-S3: 1.644
S3=O4: 1.429
S3=O5: 1.433
S3-C6: 1.778
C6-C7: 1.541
C7-C8: 1.533
C7-C9: 1.534
C7-C10: 1.546
C10-S11: 1.831
S11-C12: 1.832
C12-C13: 1.520
C13-N14: 1.459
C12-C15: 1.542
C15-C16: 1.526
C15-C17: 1.540
C17-C18: 1.526
C17-C10: 1.535

angle: value (degrees)
C1-N2-S3: 117.8
N2-S3-O4: 105.9
N2-S3-O5: 109.6
N2-S3-C6: 100.8
O4-S3-O5: 120.5
O4-S3-C6: 109.6
O5-S3-C6: 108.7
S3-C6-C7: 117.9
C6-C7-C8: 110.6
C6-C7-C9: 105.6
C6-C7-C10: 110.4
C8-C7-C9: 107.5
C8-C7-C10: 108.1
C9-C7-C10: 114.6

CNS(=O)(=O)c1c(F)c(CCl)c2c(S)nc(N)nc2c1Cl:

bond: length (Å)
C1-N2: 1.460
N2-S3: 1.619
S3=O4: 1.418
S3=O5: 1.421
S3-C6: 1.805
C6:C7: 1.412
C7-F8: 1.332
C7:C9: 1.377
C9-C10: 1.497
C10-Cl11: 1.794
C9:C12: 1.423
C12:C13: 1.444
C13-S14: 1.759
C13:N15: 1.309
N15:C16: 1.359
C16-N17: 1.355
C16:N18: 1.311
N18:C19: 1.351
C19:C20: 1.426
C20-Cl21: 1.718
C20:C6: 1.381
C19:C12: 1.419

angle: value (degrees)
C1-N2-S3: 118.5
N2-S3-O4: 107.0
N2-S3-O5: 107.5
N2-S3-C6: 105.3
O4-S3-O5: 122.0
O4-S3-C6: 107.6
O5-S3-C6: 106.3
S3-C6-C7: 121.8
S3-C6-C20: 121.1
C7-C6-C20: 117.1
C6-C7-F8: 118.8
C6-C7-C9: 124.2
F8-C7-C9: 117.0
C7-C9-C10: 116.0

CNS(=O)(=O)c1cc(OC)ccc1Cl:

bond: length (Å)
C1-N2: 1.460
N2-S3: 1.625
S3=O4: 1.423
S3=O5: 1.426
S3-C6: 1.780
C6:C7: 1.397
C7:C8: 1.390
C8-O9: 1.353
O9-C10: 1.418
C8:C11: 1.396
C11:C12: 1.382
C12:C13: 1.393
C13-Cl14: 1.731
C13:C6: 1.390

angle: value (degrees)
C1-N2-S3: 118.2
N2-S3-O4: 106.7
N2-S3-O5: 107.1
N2-S3-C6: 106.4
O4-S3-O5: 121.7
O4-S3-C6: 108.3
O5-S3-C6: 105.7
S3-C6-C7: 116.9
S3-C6-C13: 123.1
C7-C6-C13: 120.0
C6-C7-C8: 120.0
C7-C8-O9: 124.2
C7-C8-C11: 119.7
O9-C8-C11: 116.0